Computed forces (±0.009 eV/Å), one bond to hydrogen stretched or pressed. Atoms in the order of the SMILES, hydrogens last

molecule,bond,relaxed length (Å),length (Å),"force on H, away from its neighbour (eV/Å)",energy above the relaxed shape (eV)
C=CCC(=O)OC(=O)CC#N,C9–H18,1.089,0.959,6.366,0.363